Computed tautomers (isolated molecules, 298.15 K, from a machine-learned potential, ±0.6 kcal/mol)

tautomer A: tautomer B; ΔH (A to B) (kcal/mol); ΔG (A to B) (kcal/mol)
- C#Cc1cccc(NC(O)=CS(C)(=O)=O)c1: C#Cc1cccc(NC(=O)CS(C)(=O)=O)c1; -14.6; -15.0
- C#Cc1cccc(N=C(O)CS(C)(=O)=O)c1: C#Cc1cccc(NC(=O)CS(C)(=O)=O)c1; -12.9; -13.3
- C#Cc1cccc(N=C(O)CS)c1: C#Cc1cccc(NC(=O)CS)c1; -11.8; -12.1
- C#Cc1cccc(NC(O)=CS)c1: C#Cc1cccc(NC(=O)CS)c1; -19.3; -19.7
- C#Cc1cccc(NC(O)C=S)c1: C#Cc1cccc(NC(=O)CS)c1; -27.8; -28.1